Calculated positions (Å) and forces (kJ/mol/Å, ±0.9), distorted molecules. Atoms in the order of the SMILES, hydrogens last

## O=C(CCc1ccccc1)[C@@H](O)c1cccs1

Energy above the relaxed shape: 13.6 kJ/mol

atom x y z Fx Fy Fz
O1 -0.248 2.745 -0.774 -1.0 1.0 1.5
C2 -0.594 1.721 -1.322 5.2 1.1 5.5
C3 -1.866 0.996 -0.969 -0.7 1.5 -1.8
C4 -2.172 1.055 0.528 -1.6 -1.8 1.3
C5 -1.153 0.296 1.336 2.4 2.3 1.7
C6 -1.178 -1.098 1.372 1.7 -2.1 1.5
C7 -0.219 -1.809 2.083 -2.8 -0.4 -1.1
C8 0.782 -1.132 2.771 2.9 -0.9 0.4
C9 0.820 0.257 2.739 -1.3 0.0 0.6
C10 -0.142 0.966 2.025 -0.9 1.0 -2.2
C11 0.288 1.137 -2.425 180.3 53.2 258.6
O12 1.291 2.053 -2.764 5.2 7.7 0.0
C13 0.850 -0.169 -1.925 3.5 2.0 7.9
C14 1.702 -0.355 -0.872 0.3 -1.3 -0.8
C15 2.012 -1.724 -0.656 0.8 -0.8 0.9
C16 1.379 -2.550 -1.542 1.6 -1.0 1.1
S17 0.418 -1.665 -2.645 -1.6 -1.1 -1.5
H18 -1.807 -0.036 -1.315 -0.1 -1.3 0.3
H19 -2.663 1.485 -1.537 -0.2 -0.1 0.2
H20 -2.195 2.097 0.844 -0.3 0.0 -0.1
H21 -3.165 0.635 0.696 1.3 1.0 -0.2
H22 -1.956 -1.632 0.840 -0.7 -0.2 -0.5
H23 -0.254 -2.890 2.100 0.1 0.5 0.2
H24 1.527 -1.684 3.328 -1.0 0.8 -0.3
H25 1.594 0.791 3.271 0.1 -0.2 0.0
H26 -0.107 2.047 1.992 -0.4 -0.5 0.4
H27 -0.297 0.956 -3.227 -194.4 -60.0 -273.5
H28 1.212 2.769 -2.118 2.3 -1.2 0.4
H29 2.092 0.459 -0.280 0.1 0.8 0.9
H30 2.666 -2.078 0.125 -0.5 0.0 -0.5
H31 1.434 -3.623 -1.608 -0.3 0.0 -0.4

## CC(=O)O/C=C/C=O

Energy above the relaxed shape: 285.1 kJ/mol

atom x y z Fx Fy Fz
C1 0.256 -0.009 -2.732 85.7 185.7 -910.8
C2 -0.115 -0.634 -1.576 336.2 1014.9 169.4
O3 -0.416 -1.652 -1.334 -389.6 -1181.8 230.6
O4 0.141 0.346 -0.592 -50.9 -73.8 181.5
C5 -0.046 -0.140 0.744 -80.2 -17.5 -489.9
C6 0.176 0.697 1.677 40.4 5.9 684.4
C7 -0.072 0.130 3.200 -20.4 191.2 -616.4
O8 -0.110 0.823 4.126 69.4 229.0 350.4
H9 1.325 0.341 -2.798 -92.1 -84.8 42.8
H10 0.039 -0.749 -3.762 67.5 202.7 298.1
H11 -0.265 0.979 -2.968 23.3 -142.6 62.3
H12 -0.576 -1.091 0.697 64.5 -2.7 81.6
H13 0.434 1.721 1.833 48.0 49.3 -116.5
H14 -0.546 -0.760 3.138 -101.9 -375.6 32.5